## Calculated reaction enthalpies from bond strengths (gas phase, 298.15 K, bond dissociation enthalpies in kJ/mol, machine-learned potential, ±3 kJ/mol)

CN(C)c1cccc(CC[N+](=O)[O-])c1 + ClCl → CN(C)c1cccc(Cl)c1 + O=[N+]([O-])CCCl; broken C-C in CN(C)c1cccc(CC[N+](=O)[O-])c1 438.5, Cl-Cl in ClCl 242.0; formed C-Cl in CN(C)c1cccc(Cl)c1 406.2, C-Cl in O=[N+]([O-])CCCl 349.4; ΔH 680.5 - 755.6 = -75.1 kJ/mol

COC(=O)CCc1cccc(Br)c1 + CCl → CBr + COC(=O)CCc1cccc(Cl)c1; broken Br-C in COC(=O)CCc1cccc(Br)c1 344.3, C-Cl in CCl 349.7; formed Br-C in CBr 293.5, C-Cl in COC(=O)CCc1cccc(Cl)c1 406.0; ΔH 694.0 - 699.5 = -5.5 kJ/mol

COC(=O)CCc1cccc(C#N)c1 + N → CN + N#Cc1cccc(CCC(=O)O)c1; broken C-O in COC(=O)CCc1cccc(C#N)c1 371.0, N-H in N 448.6; formed C-N in CN 352.4, O-H in N#Cc1cccc(CCC(=O)O)c1 461.8; ΔH 819.6 - 814.2 = 5.4 kJ/mol